**Conformers, calculated (isolated molecules, atoms numbered as in the SMILES, hydrogens last, ±0.4 kJ/mol)**

C[C@H]1C[C@@H](C[Si](C)(C)C)[C@H]1CCCc1ccnnn1

conformer	shape	relative energy (kJ/mol)
1	C3-C4-C5-Si6 -176°; C4-C5-Si6-C7 177°; C4-C10-C11-C12 -176°; C10-C11-C12-C13 -177°; C11-C12-C13-C14 -179°	0.0
2	C3-C4-C5-Si6 -81°; C4-C5-Si6-C7 177°; C4-C10-C11-C12 -180°; C10-C11-C12-C13 -174°; C11-C12-C13-C14 63°	0.7
3	C3-C4-C5-Si6 -63°; C4-C5-Si6-C7 71°; C4-C10-C11-C12 -85°; C10-C11-C12-C13 -64°; C11-C12-C13-C14 -58°	1.3
4	C3-C4-C5-Si6 -82°; C4-C5-Si6-C7 177°; C4-C10-C11-C12 -179°; C10-C11-C12-C13 -175°; C11-C12-C13-C14 63°	2.7
5	C3-C4-C5-Si6 -84°; C4-C5-Si6-C7 -67°; C4-C10-C11-C12 -68°; C10-C11-C12-C13 -61°; C11-C12-C13-C14 80°	3.6

C[C@H]1C[C@@H](C[Si](C)(C)C)[C@@H]1CCCc1ccnnn1

conformer	shape	relative energy (kJ/mol)
1	C3-C4-C5-Si6 -74°; C4-C5-Si6-C7 -58°; C4-C10-C11-C12 56°; C10-C11-C12-C13 64°; C11-C12-C13-C14 -174°	0.0
2	C3-C4-C5-Si6 -69°; C4-C5-Si6-C7 70°; C4-C10-C11-C12 -171°; C10-C11-C12-C13 -59°; C11-C12-C13-C14 -56°	2.3
3	C3-C4-C5-Si6 -68°; C4-C5-Si6-C7 -170°; C4-C10-C11-C12 -177°; C10-C11-C12-C13 179°; C11-C12-C13-C14 63°	3.5
4	C3-C4-C5-Si6 -71°; C4-C5-Si6-C7 -54°; C4-C10-C11-C12 -177°; C10-C11-C12-C13 179°; C11-C12-C13-C14 61°	4.6
5	C3-C4-C5-Si6 -68°; C4-C5-Si6-C7 -51°; C4-C10-C11-C12 64°; C10-C11-C12-C13 176°; C11-C12-C13-C14 -65°	4.9

C=C[C@H](Cl)OC(=O)Cc1ccc(C(F)(F)F)cc1

conformer	shape	relative energy (kJ/mol)
1	C1-C2-C3-Cl4 128°; C2-C3-O5-C6 -151°; C3-O5-C6-O7 1°; O5-C6-C8-C9 -65°; C6-C8-C9-C10 -77°	0.0
2	C1-C2-C3-Cl4 -115°; C2-C3-O5-C6 -158°; C3-O5-C6-O7 6°; O5-C6-C8-C9 81°; C6-C8-C9-C10 -107°	0.5
3	C1-C2-C3-Cl4 -116°; C2-C3-O5-C6 -155°; C3-O5-C6-O7 1°; O5-C6-C8-C9 -79°; C6-C8-C9-C10 -79°	0.7
4	C1-C2-C3-Cl4 -116°; C2-C3-O5-C6 -153°; C3-O5-C6-O7 1°; O5-C6-C8-C9 -71°; C6-C8-C9-C10 97°	0.9
5	C1-C2-C3-Cl4 123°; C2-C3-O5-C6 -156°; C3-O5-C6-O7 3°; O5-C6-C8-C9 -176°; C6-C8-C9-C10 92°	3.4